Calculated geometry (gas phase, Å, at the energy minimum)

N#CCC(=O)SCc1ccco1, C8H7NO2S

Rotational constants (GHz): 1.880, 0.415, 0.374

19
N#CCC(=O)SCc1ccco1
H 0.265 1.276 4.105
H -0.594 -1.836 1.226
C -1.585 0.033 -3.782
C 0.198 0.577 3.293
H -0.253 1.581 -3.305
H 2.752 0.017 0.429
C -0.906 0.871 -2.799
S 1.204 0.971 -1.068
N -2.119 -0.614 -4.575
C 1.726 -0.247 0.180
O -0.388 -1.090 -1.503
C 0.868 -0.243 1.381
H -1.426 -0.820 3.646
O 1.114 0.734 2.299
H -1.646 1.445 -2.240
C -0.183 -1.007 1.774
C -0.618 -0.471 3.028
C -0.114 0.045 -1.790
H 1.705 -1.222 -0.300

C[Si](C)(C)[C@H]1CCC[C@H](Oc2cc([N+](=O)[O-])c(F)s2)C1, C13H20FNO3SSi

Rotational constants (GHz): 0.432, 0.151, 0.136

40
C[Si](C)(C)[C@H]1CCC[C@H](Oc2cc([N+](=O)[O-])c(F)s2)C1
H 1.258 4.389 -0.218
H -1.301 0.299 -0.424
C 0.510 -1.444 -2.573
H 0.293 1.322 -2.815
H -1.865 4.418 0.003
F -1.621 -4.214 3.853
O -0.423 -2.199 -0.536
H -1.452 1.407 -2.641
C -0.205 2.290 1.798
C -0.574 0.819 -2.370
S -1.768 -3.320 1.392
H 1.418 -1.027 -3.016
C -0.314 -2.625 0.728
C 0.802 -0.087 -0.474
C -0.690 -0.585 -2.958
H -2.760 2.911 -0.176
C 0.717 -1.486 -1.071
H -1.939 3.623 -1.566
H -0.234 3.261 2.295
C 0.342 -3.225 2.850
N 1.262 -3.349 3.950
C -0.954 -3.637 2.878
H 0.722 1.797 2.097
Si -0.318 2.488 -0.057
C 1.186 3.406 -0.686
H 2.109 2.869 -0.460
H 1.714 -2.252 1.426
H 1.721 0.368 -0.857
H -1.036 1.696 2.182
H 1.612 -2.067 -0.833
H -0.770 -0.538 -4.045
H 0.912 -0.154 0.609
H -1.603 -1.056 -2.588
O 2.388 -2.895 3.782
H 1.141 3.557 -1.765
C -1.863 3.446 -0.492
C 0.724 -2.633 1.603
H 0.401 -2.462 -2.948
O 0.865 -3.893 4.971
C -0.407 0.779 -0.846